Enthalpies of homolysis (calculated, gas phase, 298.15 K, ±0.6 kcal/mol):

**C=CC1CCCC(C(C)(C)C)C1**

bond  radicals formed                  enthalpy of homolysis (kcal/mol)
C-C   C=CC1C[CH]CCC1 + C[C](C)C        83.1
C-H   C=C[C]1CCCC(C(C)(C)C)C1 + [H]    83.5
C-C   C=CC1CCCC([C](C)C)C1 + [CH3]     85.5
C-H   C=CC1CCC[C](C(C)(C)C)C1 + [H]    97.4
C-H   C=CC1CC[CH]C(C(C)(C)C)C1 + [H]   98.4
C-H   C=CC1[CH]C(C(C)(C)C)CCC1 + [H]   98.7
C-H   C=CC1C[CH]CC(C(C)(C)C)C1 + [H]   98.8
C-C   [CH]=C + CC(C)(C)C1C[CH]CCC1     99.9
C-H   C=CC1[CH]CCC(C(C)(C)C)C1 + [H]   100.0
C-H   [CH2]C(C)(C)C1CCCC(C=C)C1 + [H]  101.7
C-H   C=[C]C1CCCC(C(C)(C)C)C1 + [H]    107.7
C-H   [CH]=CC1CCCC(C(C)(C)C)C1 + [H]   111.0

**COc1ccc(C2=CC(=O)C=CC2=O)cc1**

bond  radicals formed                         enthalpy of homolysis (kcal/mol)
C-O   [CH3] + [O]c1ccc(C2=CC(=O)C=CC2=O)cc1   65.0
C-H   [CH2]Oc1ccc(C2=CC(=O)C=CC2=O)cc1 + [H]  98.0
C-O   C[O] + O=C1C=CC(=O)C(c2cc[c]cc2)=C1     102.7
C-H   COc1c[c]c(C2=CC(=O)C=CC2=O)cc1 + [H]    112.5
C-H   COc1[c]cc(C2=CC(=O)C=CC2=O)cc1 + [H]    112.7
C-H   COc1ccc(C2=[C]C(=O)C=CC2=O)cc1 + [H]    112.8
C-H   COc1ccc(C2=CC(=O)C=[C]C2=O)cc1 + [H]    112.9
C-H   COc1ccc(C2=CC(=O)[C]=CC2=O)cc1 + [H]    113.0
C-C   COc1cc[c]cc1 + O=C1[C]=CC(=O)C=C1       119.6

**Nc1nc2ccc(C(F)(F)F)cc2[nH]1**

bond  radicals formed                       enthalpy of homolysis (kcal/mol)
N-H   NC1=Nc2ccc(C(F)(F)F)cc2[N]1 + [H]     88.4
N-H   [NH]c1nc2ccc(C(F)(F)F)cc2[nH]1 + [H]  89.1
C-C   Nc1nc2cc[c]cc2[nH]1 + F[C](F)F        112.1
C-N   [NH2] + FC(F)(F)c1ccc2n[c][nH]c2c1    112.6
C-H   Nc1nc2c[c]c(C(F)(F)F)cc2[nH]1 + [H]   114.3
C-H   Nc1nc2ccc(C(F)(F)F)[c]c2[nH]1 + [H]   114.8
C-H   Nc1nc2[c]cc(C(F)(F)F)cc2[nH]1 + [H]   115.0
C-F   Nc1nc2ccc([C](F)F)cc2[nH]1 + [F]      120.0